Computed conformers (isolated molecules, atoms numbered as in the SMILES, hydrogens last, from a machine-learned potential, ±0.004 eV):

CP(C)CO[N+](=O)[O-]

conformer: shape | energy above the lowest (eV)
1: C1-P2-C4-O5 51°; P2-C4-O5-N6 -180°; C4-O5-N6-O7 180° | 0.000
2: C1-P2-C4-O5 -51°; P2-C4-O5-N6 -97°; C4-O5-N6-O7 174° | 0.043
3: C1-P2-C4-O5 74°; P2-C4-O5-N6 178°; C4-O5-N6-O7 -1° | 0.068
4: C1-P2-C4-O5 126°; P2-C4-O5-N6 -68°; C4-O5-N6-O7 -3° | 0.093
5: C1-P2-C4-O5 180°; P2-C4-O5-N6 -79°; C4-O5-N6-O7 -8° | 0.094

16
CP(C)CO[N+](=O)[O-] conformer 1, 0.000 eV
C -1.0572 1.6436 -0.4750
P -0.6985 0.0365 -1.2831
C -1.6802 -1.0927 -0.2223
C 0.9865 -0.2830 -0.6087
O 0.9704 -0.1424 0.8233
N 2.2278 -0.3643 1.4247
O 2.1998 -0.2402 2.6157
O 3.1487 -0.6421 0.6995
H -0.9481 1.5965 0.6069
H -2.0774 1.9351 -0.7209
H -0.3882 2.4062 -0.8721
H -1.4238 -2.1252 -0.4572
H -2.7356 -0.9517 -0.4514
H -1.5159 -0.9126 0.8385
H 1.3010 -1.2910 -0.8769
H 1.6906 0.4271 -1.0410

16
CP(C)CO[N+](=O)[O-] conformer 2, 0.043 eV
C 0.9874 1.8234 -0.0287
P -0.0006 0.7804 -1.1693
C 0.9930 -0.7596 -1.1166
C -1.3800 0.3350 -0.0249
O -0.9652 -0.1918 1.2588
N -0.9558 -1.5935 1.3446
O -0.5013 -1.9829 2.3832
O -1.3909 -2.2272 0.4161
H 1.9362 2.0629 -0.5068
H 0.4629 2.7594 0.1591
H 1.1820 1.3226 0.9191
H 1.2530 -1.0544 -0.0993
H 1.9155 -0.5866 -1.6695
H 0.4525 -1.5702 -1.6015
H -1.9228 1.2426 0.2353
H -2.0659 -0.3603 -0.4997

16
CP(C)CO[N+](=O)[O-] conformer 3, 0.068 eV
C 1.4047 1.0232 0.8570
P 0.0668 -0.1666 1.2541
C -1.3268 1.0043 1.5020
C -0.3995 -0.6369 -0.4754
O 0.6616 -1.4831 -0.9430
N 0.4437 -1.9741 -2.2465
O -0.5851 -1.6619 -2.7907
O 1.3438 -2.6571 -2.6412
H 1.7114 1.5320 1.7700
H 2.2644 0.4796 0.4689
H 1.0876 1.7667 0.1244
H -1.1671 1.5417 2.4357
H -1.4095 1.7284 0.6903
H -2.2627 0.4544 1.5905
H -0.4919 0.2339 -1.1261
H -1.3413 -1.1845 -0.4700

16
CP(C)CO[N+](=O)[O-] conformer 4, 0.093 eV
C -0.1913 -1.7252 0.4778
P 0.0821 -0.4103 -0.7713
C -1.6311 -0.2761 -1.4263
C 0.0439 1.0936 0.3272
O 1.2109 1.9318 0.1939
N 2.3730 1.3284 0.6779
O 2.2590 0.2403 1.1927
O 3.3536 1.9959 0.5195
H -0.4002 -2.6589 -0.0433
H 0.7111 -1.8563 1.0702
H -1.0297 -1.4999 1.1382
H -1.8641 -1.1816 -1.9851
H -2.3733 -0.1544 -0.6361
H -1.6954 0.5668 -2.1131
H -0.1035 0.8370 1.3753
H -0.7452 1.7689 0.0026

CS(=O)(=O)CO[N+](=O)[O-]

1: C1-S2-C5-O6 -63°; S2-C5-O6-N7 -88°; C5-O6-N7-O8 166° | 0.000
2: C1-S2-C5-O6 113°; S2-C5-O6-N7 -75°; C5-O6-N7-O8 175° | 0.053
3: C1-S2-C5-O6 58°; S2-C5-O6-N7 176°; C5-O6-N7-O8 -1° | 0.067
4: C1-S2-C5-O6 179°; S2-C5-O6-N7 179°; C5-O6-N7-O8 0° | 0.209

14
CS(=O)(=O)CO[N+](=O)[O-] conformer 1, 0.000 eV
C -0.8575 -1.6094 0.7588
S -0.7985 -0.5383 -0.6404
O -0.9327 -1.3136 -1.8358
O -1.6490 0.5826 -0.3794
C 0.8937 0.0611 -0.6242
O 1.1446 0.8029 0.5496
N 0.8166 2.2111 0.4274
O 0.7889 2.7401 1.4933
O 0.6615 2.6433 -0.6762
H -1.8877 -1.9515 0.8236
H -0.5906 -1.0407 1.6452
H -0.1875 -2.4490 0.5979
H 1.0228 0.6472 -1.5313
H 1.5754 -0.7857 -0.6086

14
CS(=O)(=O)CO[N+](=O)[O-] conformer 2, 0.053 eV
C 0.8153 -0.6344 1.5210
S 0.0651 0.8197 0.8628
O 0.8369 1.9413 1.3082
O -1.3465 0.7504 1.0794
C 0.3372 0.7388 -0.9363
O -0.8560 0.5635 -1.6682
N -1.3703 -0.7575 -1.6041
O -2.4231 -0.8650 -2.1466
O -0.6901 -1.5802 -1.0425
H 1.8702 -0.6393 1.2616
H 0.2991 -1.5110 1.1463
H 0.6979 -0.5436 2.5986
H 0.6779 1.7324 -1.2140
H 1.0863 -0.0151 -1.1664

14
CS(=O)(=O)CO[N+](=O)[O-] conformer 3, 0.067 eV
C 0.9141 -0.4862 1.6976
S 1.0783 -0.9366 0.0031
O 2.1941 -0.2389 -0.5491
O 0.9570 -2.3558 -0.1247
C -0.4175 -0.2916 -0.7459
O -0.4354 1.1049 -0.4853
N -1.5408 1.7558 -1.1074
O -2.2696 1.0661 -1.7698
O -1.5752 2.9224 -0.8666
H 0.0248 -0.9544 2.1094
H 1.8061 -0.8697 2.1877
H 0.8749 0.5965 1.7705
H -1.2767 -0.7977 -0.3112
H -0.3341 -0.5149 -1.8082

14
CS(=O)(=O)CO[N+](=O)[O-] conformer 4, 0.209 eV
C 1.9546 -0.2815 -1.0811
S 0.2825 -0.8176 -0.9153
O -0.4249 -0.4861 -2.1107
O 0.2781 -2.1484 -0.3970
C -0.2792 0.2905 0.3923
O -1.6375 -0.0589 0.5899
N -2.2381 0.7132 1.6225
O -1.5356 1.5249 2.1690
O -3.3817 0.4314 1.7962
H 2.4832 -0.4394 -0.1452
H 2.3781 -0.9119 -1.8601
H 1.9752 0.7593 -1.3913
H -0.1733 1.3178 0.0480
H 0.3187 0.1066 1.2828